Calculated conformers (isolated molecules, atoms numbered as in the SMILES, hydrogens last, ±0.1 kcal/mol)

CC(=O)C[C@@H]1O[C@@H]1CC#N:

| conformer | shape | relative energy (kcal/mol) |
| --- | --- | --- |
| 1 | C1-C2-C4-C5 -174°; C2-C4-C5-O6 129°; O6-C7-C8-C9 -42° | 0.00 |
| 2 | C1-C2-C4-C5 -159°; C2-C4-C5-O6 171°; O6-C7-C8-C9 -132° | 0.75 |
| 3 | C1-C2-C4-C5 165°; C2-C4-C5-O6 145°; O6-C7-C8-C9 81° | 1.06 |
| 4 | C1-C2-C4-C5 167°; C2-C4-C5-O6 -93°; O6-C7-C8-C9 -151° | 1.21 |
| 5 | C1-C2-C4-C5 89°; C2-C4-C5-O6 -76°; O6-C7-C8-C9 -156° | 1.45 |

CC(=O)C[C@@H]1O[C@@H]1N:

| conformer | shape | relative energy (kcal/mol) |
| --- | --- | --- |
| 1 | C1-C2-C4-C5 82°; C2-C4-C5-O6 -77°; O6-C7-N8-H16 -38° | 0.00 |
| 2 | C1-C2-C4-C5 -96°; C2-C4-C5-O6 164°; O6-C7-N8-H16 89° | 0.34 |
| 3 | C1-C2-C4-C5 166°; C2-C4-C5-O6 -95°; O6-C7-N8-H16 84° | 0.52 |
| 4 | C1-C2-C4-C5 -166°; C2-C4-C5-O6 171°; O6-C7-N8-H16 -31° | 0.53 |
| 5 | C1-C2-C4-C5 38°; C2-C4-C5-O6 138°; O6-C7-N8-H16 -39° | 1.03 |

CC(=O)C[C@@H]1O[C@H]1N:

| conformer | shape | relative energy (kcal/mol) |
| --- | --- | --- |
| 1 | C1-C2-C4-C5 85°; C2-C4-C5-O6 -76°; O6-C7-N8-H16 41° | 0.00 |
| 2 | C1-C2-C4-C5 -96°; C2-C4-C5-O6 33°; O6-C7-N8-H16 39° | 0.14 |
| 3 | C1-C2-C4-C5 156°; C2-C4-C5-O6 -85°; O6-C7-N8-H16 42° | 0.43 |
| 4 | C1-C2-C4-C5 -176°; C2-C4-C5-O6 170°; O6-C7-N8-H16 44° | 0.62 |

CC(=O)C[C@@H]1O[C@H]1P(C)C:

| conformer | shape | relative energy (kcal/mol) |
| --- | --- | --- |
| 1 | C1-C2-C4-C5 86°; C2-C4-C5-O6 -77°; O6-C7-P8-C9 -62° | 0.00 |
| 2 | C1-C2-C4-C5 157°; C2-C4-C5-O6 -86°; O6-C7-P8-C9 -62° | 0.22 |
| 3 | C1-C2-C4-C5 174°; C2-C4-C5-O6 157°; O6-C7-P8-C9 169° | 0.34 |
| 4 | C1-C2-C4-C5 82°; C2-C4-C5-O6 -77°; O6-C7-P8-C9 178° | 0.88 |

CC(=O)C[C@@H]1O[C@@H]1[Si](C)(C)C:

| conformer | shape | relative energy (kcal/mol) |
| --- | --- | --- |
| 1 | C1-C2-C4-C5 83°; C2-C4-C5-O6 -74°; O6-C7-Si8-C9 -11° | 0.00 |
| 2 | C1-C2-C4-C5 83°; C2-C4-C5-O6 -75°; O6-C7-Si8-C9 -24° | 0.02 |
| 3 | C1-C2-C4-C5 51°; C2-C4-C5-O6 145°; O6-C7-Si8-C9 -160° | 0.06 |
| 4 | C1-C2-C4-C5 -178°; C2-C4-C5-O6 164°; O6-C7-Si8-C9 -126° | 0.09 |
| 5 | C1-C2-C4-C5 158°; C2-C4-C5-O6 -89°; O6-C7-Si8-C9 -151° | 0.72 |

CC(=O)C[C@@H]1O[C@H]1[Si](C)(C)C:

| conformer | shape | relative energy (kcal/mol) |
| --- | --- | --- |
| 1 | C1-C2-C4-C5 179°; C2-C4-C5-O6 159°; O6-C7-Si8-C9 -72° | 0.00 |
| 2 | C1-C2-C4-C5 83°; C2-C4-C5-O6 -78°; O6-C7-Si8-C9 -70° | 0.11 |
| 3 | C1-C2-C4-C5 -94°; C2-C4-C5-O6 32°; O6-C7-Si8-C9 -71° | 0.39 |
| 4 | C1-C2-C4-C5 152°; C2-C4-C5-O6 -85°; O6-C7-Si8-C9 49° | 0.65 |
| 5 | C1-C2-C4-C5 -91°; C2-C4-C5-O6 161°; O6-C7-Si8-C9 49° | 0.92 |